**Computed electron affinities of radicals (isolated molecules, 298.15 K, ±0.02 eV)**

radical	anion	electron affinity (eV)
COC(=O)C1=C[N]C(N(C)C)=N1	COC(=O)c1c[n-]c(N(C)C)n1	2.358